Bond strengths of O=C1C(S)CCC1Cl (computed, gas phase, 298.15 K, ±1.9 kJ/mol)

bond	radicals formed	bond dissociation enthalpy (kJ/mol)
C-H	O=C1C(S)[CH]CC1Cl + [H]	415.5
C-H	O=C1C(Cl)[CH]CC1S + [H]	411.3
S-H	O=C1C([S])CCC1Cl + [H]	370.2
C-H	O=C1[C](Cl)CCC1S + [H]	361.7
C-H	O=C1[C](S)CCC1Cl + [H]	328.7
C-Cl	O=C1[CH]CCC1S + [Cl]	308.5
C-S	O=C1[CH]CCC1Cl + [SH]	273.0